**Geometry and vibrations (calculated, isolated molecules, Å, at the energy minimum)**

C[Si](C)(C)CC(O)(O)c1ccc(F)cc1, C11H17FO2Si:

Frequencies (harmonic, cm-1): 31, 48, 63, 109, 126, 153, 159, 168, 173, 189, 201, 212, 217, 234, 272, 302, 317, 350, 374, 402, 422, 435, 492, 506, 567, 604, 620, 642, 662, 678, 687, 702, 714, 738, 750, 787, 820, 836, 838, 859, 863, 873, 885, 967, 976, 987, 1035, 1050, 1084, 1114, 1174, 1177, 1205, 1249, 1266, 1288, 1289, 1296, 1320, 1326, 1346, 1420, 1441, 1455, 1456, 1457, 1460, 1469, 1471, 1476, 1553, 1643, 1659, 3010, 3025, 3025, 3029, 3066, 3103, 3106, 3108, 3110, 3118, 3124, 3194, 3210, 3217, 3226, 3802, 3824
Zero-point energy: 162.2 kcal/mol
Entropy at 298.15 K (vibrations below 60 cm^-1 counted as 60): 550.2 J/(mol K)
Rotational constants (GHz): 0.777, 0.364, 0.312

32
C[Si](C)(C)CC(O)(O)c1ccc(F)cc1 C11H17FO2Si
C -1.1023 -1.5155 -1.9902
Si 0.5377 -0.7440 -1.5445
C 0.4339 1.1151 -1.6949
C 1.8549 -1.3682 -2.7163
C 1.1142 -1.2598 0.1795
C 0.1687 -1.1091 1.3639
O 0.9181 -1.4839 2.5054
O -0.9562 -1.9495 1.2388
C -0.3525 0.3066 1.5137
C 0.5429 1.3146 1.8725
C 0.1253 2.6340 1.9770
C -1.2034 2.9255 1.7212
F -1.6165 4.1994 1.8213
C -2.1189 1.9512 1.3746
C -1.6836 0.6328 1.2710
H -1.0641 -2.6031 -1.9129
H -1.3675 -1.2634 -3.0186
H -1.8997 -1.1651 -1.3359
H 1.3700 1.5871 -1.3917
H 0.2430 1.3938 -2.7332
H -0.3639 1.5341 -1.0815
H 1.6176 -1.0970 -3.7462
H 1.9466 -2.4545 -2.6714
H 2.8305 -0.9415 -2.4780
H 1.4242 -2.3106 0.1441
H 2.0236 -0.6936 0.4008
H 0.3486 -1.3576 3.2706
H -0.6210 -2.8442 1.1368
H 1.5737 1.0611 2.0773
H 0.8049 3.4263 2.2525
H -3.1477 2.2241 1.1924
H -2.3811 -0.1452 1.0021

Cc1ccc(C(O)(O)CBr)cc1, C9H11BrO2:

Frequencies (harmonic, cm-1): 20, 40, 59, 90, 159, 179, 204, 283, 331, 336, 366, 370, 415, 438, 494, 517, 565, 592, 648, 666, 738, 759, 819, 841, 861, 880, 957, 978, 995, 1009, 1041, 1065, 1073, 1112, 1132, 1198, 1218, 1241, 1246, 1257, 1325, 1337, 1363, 1413, 1418, 1438, 1466, 1497, 1501, 1553, 1623, 1665, 3040, 3107, 3117, 3129, 3174, 3176, 3193, 3198, 3216, 3758, 3819
Zero-point energy: 115.4 kcal/mol
Entropy at 298.15 K (vibrations below 60 cm^-1 counted as 60): 466.4 J/(mol K)
Rotational constants (GHz): 2.068, 0.274, 0.269

23
Cc1ccc(C(O)(O)CBr)cc1 C9H11BrO2
C -1.1297 1.9884 -2.9626
C -0.6204 1.2054 -1.7864
C -0.1974 1.8478 -0.6241
C 0.2955 1.1282 0.4584
C 0.3809 -0.2598 0.3934
C 0.8610 -1.0757 1.5783
O 1.6681 -0.2517 2.3667
O 1.5543 -2.2289 1.1741
C -0.3669 -1.5634 2.3382
Br 0.1154 -2.4551 3.9976
C -0.0435 -0.9129 -0.7623
C -0.5377 -0.1859 -1.8374
H -0.3311 2.1669 -3.6836
H -1.5182 2.9560 -2.6513
H -1.9236 1.4496 -3.4771
H -0.2547 2.9269 -0.5630
H 0.6231 1.6396 1.3510
H 1.8500 -0.7389 3.1794
H 2.3345 -1.9326 0.6968
H -0.9197 -2.2836 1.7453
H -0.9938 -0.7231 2.6141
H 0.0194 -1.9909 -0.8177
H -0.8656 -0.7063 -2.7280

Cc1ccc(C(O)(O)COC(F)(F)F)cc1, C10H11F3O3:

Frequencies (harmonic, cm-1): 12, 20, 36, 46, 53, 120, 148, 194, 203, 228, 285, 331, 339, 368, 376, 416, 438, 440, 453, 502, 526, 573, 597, 625, 630, 648, 680, 736, 777, 824, 839, 861, 908, 961, 970, 980, 995, 1010, 1041, 1065, 1094, 1124, 1132, 1166, 1197, 1199, 1221, 1244, 1272, 1298, 1313, 1327, 1338, 1362, 1398, 1418, 1436, 1460, 1497, 1501, 1504, 1555, 1624, 1666, 3040, 3082, 3108, 3130, 3150, 3174, 3176, 3198, 3215, 3797, 3816
Zero-point energy: 127.9 kcal/mol
Entropy at 298.15 K (vibrations below 60 cm^-1 counted as 60): 523.7 J/(mol K)
Rotational constants (GHz): 1.249, 0.223, 0.218

27
Cc1ccc(C(O)(O)COC(F)(F)F)cc1 C10H11F3O3
C -0.0716 2.6317 -3.6102
C -0.0587 1.8956 -2.3008
C 1.1071 1.7994 -1.5428
C 1.1176 1.1413 -0.3183
C -0.0510 0.5692 0.1770
C -0.0587 -0.1904 1.4862
O 1.0173 0.2608 2.2592
O -1.2742 -0.0413 2.1768
C 0.0722 -1.6799 1.2026
O 0.2645 -2.3248 2.4706
C 0.2580 -3.6617 2.4391
F 0.4844 -4.1076 3.6609
F -0.9093 -4.1574 2.0183
F 1.1987 -4.1591 1.6275
C -1.2215 0.6549 -0.5747
C -1.2212 1.3109 -1.7992
H 0.9224 2.6634 -4.0517
H -0.7477 2.1581 -4.3199
H -0.4063 3.6603 -3.4711
H 2.0209 2.2442 -1.9148
H 2.0267 1.0779 0.2606
H 1.0695 -0.3195 3.0261
H -1.3734 0.8954 2.3702
H 0.9386 -1.8565 0.5689
H -0.8352 -2.0471 0.7278
H -2.1323 0.2130 -0.1950
H -2.1368 1.3692 -2.3734

Cc1ccc(C(O)(O)CP(C)C)cc1, C11H17O2P:

Frequencies (harmonic, cm-1): 13, 35, 53, 56, 91, 138, 184, 192, 197, 220, 227, 247, 286, 302, 337, 347, 381, 387, 415, 469, 498, 530, 580, 601, 648, 686, 720, 734, 746, 760, 807, 819, 840, 843, 859, 901, 932, 962, 973, 976, 993, 1007, 1041, 1047, 1065, 1109, 1130, 1198, 1219, 1232, 1243, 1248, 1316, 1324, 1331, 1336, 1353, 1418, 1422, 1436, 1455, 1467, 1470, 1478, 1484, 1496, 1502, 1554, 1623, 1666, 3026, 3028, 3039, 3040, 3102, 3105, 3113, 3114, 3126, 3128, 3148, 3170, 3173, 3195, 3218, 3731, 3809
Zero-point energy: 162.9 kcal/mol
Entropy at 298.15 K (vibrations below 60 cm^-1 counted as 60): 528.6 J/(mol K)
Rotational constants (GHz): 1.461, 0.275, 0.271

31
Cc1ccc(C(O)(O)CP(C)C)cc1 C11H17O2P
C -3.8103 2.1989 -2.4784
C -2.8449 1.4338 -1.6186
C -1.9885 0.4851 -2.1787
C -1.1101 -0.2413 -1.3865
C -1.0667 -0.0369 -0.0077
C -0.0661 -0.8061 0.8301
O -0.5309 -0.7990 2.1533
O 0.0717 -2.1369 0.3661
C 1.3292 -0.1917 0.7334
P 2.5568 -1.0729 1.8000
C 3.2604 -2.2719 0.6079
C 3.8873 0.1907 1.7861
C -1.9119 0.9114 0.5592
C -2.7904 1.6347 -0.2417
H -4.1755 3.0854 -1.9636
H -3.3420 2.5135 -3.4100
H -4.6733 1.5838 -2.7359
H -2.0091 0.3143 -3.2477
H -0.4558 -0.9763 -1.8348
H 0.1827 -1.1558 2.6976
H -0.7940 -2.5487 0.4468
H 1.6539 -0.1745 -0.3093
H 1.2593 0.8390 1.0846
H 2.5025 -3.0118 0.3622
H 3.5892 -1.7769 -0.3074
H 4.1115 -2.7767 1.0640
H 3.5841 1.0515 2.3805
H 4.1224 0.5206 0.7730
H 4.7858 -0.2300 2.2361
H -1.8841 1.0762 1.6256
H -3.4431 2.3685 0.2137